**Isomers (calculated, gas phase, 298.15 K, machine-learned potential, ±0.01 eV)**

**C12H12F4**

| isomer | relative enthalpy (eV) |
| --- | --- |
| FC[C@H]1CC[C@H]1c1ccc(C(F)(F)F)cc1 | 0.080 |
| FC[C@H]1CC[C@@H]1c1ccc(C(F)(F)F)cc1 | 0.000 |

**C12H22O2**

| isomer | relative enthalpy (eV) |
| --- | --- |
| CC[C@H]1CC[C@@H](C(C)C)C[C@@H]1C(=O)O | 0.087 |
| CC[C@H]1CC[C@H](C(C)C)C[C@H]1C(=O)O | 0.063 |
| CC[C@H]1CC[C@@H](C(C)C)C[C@H]1C(=O)O | 0.057 |
| CC[C@H]1CC[C@H](C(C)C)C[C@@H]1C(=O)O | 0.000 |

**C6H7NO2S**

| isomer | relative enthalpy (eV) |
| --- | --- |
| CS[C@H]1C[C@@H](C#N)OC1=O | 0.042 |
| CS[C@H]1C[C@H](C#N)OC1=O | 0.000 |